**Enthalpies of homolysis of CBBr, calculated (isolated molecules, 298.15 K, some bonds left out, ±1.5 kJ/mol)**

bond	radicals formed	enthalpy of homolysis (kJ/mol)
B-Br	[BH]C + bromine atom ([Br])	449
C-B	methyl radical ([CH3]) + [BH]Br	440
C-H	[CH2]BBr + hydrogen atom ([H])	398